# Molecules in contact, calculated (gas phase, best geometry found, against the relaxed molecules far apart, ±0.4 kJ/mol)

| pair | energy gained on contact (kJ/mol) | closest contact |
| --- | --- | --- |
| c1cc[nH]c1 with CC | 9 | N···H 2.81 Å |
| O with ClCl | 12 | O···Cl 2.79 Å |
| C=C=CP(C)C with CS | 16 | H···H 3.02 Å |
| CS(C)=O with CP | 20 | O···H 2.48 Å |
| C/N=C(/C)CN with N | 22 | H···N 2.31 Å |
| CO with C1CO1 | 27 | H···O 1.90 Å |

18
c1cc[nH]c1 and CC, energy gained on contact 9 kJ/mol
C -1.6008 -1.5119 0.7303
C -2.0119 -0.2792 0.1534
C -1.3594 0.7245 0.8256
N -0.5734 0.1433 1.7831
C -0.7115 -1.2175 1.7341
H -1.9190 -2.4984 0.4432
H -2.7047 -0.1437 -0.6581
H -1.3886 1.7918 0.7023
H 0.0226 0.6386 2.4173
H -0.1704 -1.8561 2.4081
C 1.7218 -0.1440 -0.9978
C 1.3843 1.1954 -1.6366
H 0.8426 -0.5895 -0.5345
H 2.1018 -0.8471 -1.7384
H 2.4865 -0.0321 -0.2293
H 2.2578 1.6441 -2.1089
H 1.0079 1.8996 -0.8954
H 0.6144 1.0822 -2.3985

5
O and ClCl, energy gained on contact 12 kJ/mol
O -0.9587 -0.3467 -0.9107
H -1.7180 -0.7244 -0.4642
H -0.6449 -1.0422 -1.4907
Cl 0.9722 0.6851 0.8136
Cl 2.3493 1.4282 2.0521

21
C=C=CP(C)C and CS, energy gained on contact 16 kJ/mol
C -1.3925 -0.4310 -3.0348
C -0.6511 -0.1687 -1.9880
C 0.0560 0.0822 -0.9180
P -0.6349 0.2284 0.7620
C -0.2930 2.0079 1.0631
C -2.4246 0.3093 0.3856
H -1.7835 0.3655 -3.6524
H -1.6189 -1.4505 -3.3161
H 1.1368 0.1580 -0.9894
H -0.7114 2.6359 0.2765
H 0.7844 2.1588 1.1117
H -0.7206 2.2951 2.0235
H -2.7771 -0.6653 0.0523
H -2.9555 0.5703 1.3007
H -2.6460 1.0475 -0.3856
C 2.4764 -1.9238 1.2112
S 2.8846 -0.1829 1.4931
H 2.6284 -2.1975 0.1717
H 1.4207 -2.0183 1.4512
H 3.0559 -2.5690 1.8635
H 4.1661 -0.2517 1.1182